Vibrations of CC(C)/C=C\c1ccc(F)cc1, C11H13F (calculated, isolated molecules, harmonic)

Frequencies (harmonic, cm-1): 35, 72, 80, 145, 180, 225, 246, 284, 326, 335, 388, 416, 425, 468, 496, 569, 632, 666, 718, 749, 775, 831, 840, 853, 886, 935, 954, 961, 974, 980, 1000, 1034, 1111, 1138, 1141, 1177, 1197, 1217, 1265, 1271, 1317, 1331, 1337, 1358, 1401, 1417, 1431, 1452, 1493, 1496, 1509, 1516, 1551, 1634, 1656, 1696, 3028, 3030, 3061, 3100, 3107, 3112, 3118, 3124, 3153, 3184, 3202, 3216, 3218
Zero-point energy: 131.9 kcal/mol
Entropy at 298.15 K (vibrations below 60 cm^-1 counted as 60): 442.5 J/(mol K)
Rotational constants (GHz): 2.058, 0.443, 0.404